# Geometry, computed (isolated molecules, Å, at the energy minimum)

## Sc1ncccc1CCl, C6H6ClNS

15
C6H6ClNS
H 1.145 0.441 3.084
C 0.363 0.191 0.968
C -1.591 1.012 -0.741
H -2.377 1.372 -1.388
C -1.413 1.554 0.522
C 1.172 -1.558 -0.673
H 0.750 -2.133 -1.491
C 0.262 -0.445 -0.279
N -0.456 1.161 1.368
C -0.736 -0.007 -1.138
H -2.063 2.340 0.883
S 1.638 -0.296 2.084
Cl 2.759 -0.944 -1.250
H -0.841 -0.470 -2.111
H 1.388 -2.219 0.163

Rotational constants (GHz): 1.669, 0.992, 0.672

## CN(C)CN(C)C(=O)CC(F)(F)F, C7H13F3N2O

26
C7H13F3N2O
H 0.260 3.020 1.231
H -0.041 0.610 -3.103
H -2.852 -0.816 0.016
F -2.215 -2.964 1.357
C -1.794 -1.059 0.064
F -2.327 -3.205 -0.779
C 1.206 0.799 2.264
C -1.691 -2.557 0.193
C 0.890 -0.048 0.072
H 0.844 -1.019 0.562
H 1.935 0.112 -0.236
H 1.292 1.329 -2.170
N 0.101 -0.045 -1.142
H -1.363 -0.604 0.951
H 2.289 0.940 2.122
F -0.412 -2.975 0.175
H 0.860 1.531 2.990
H 1.673 2.533 0.272
O -1.792 -0.586 -2.265
N 0.460 0.957 1.027
H 1.414 -0.336 -2.766
C 0.733 0.417 -2.368
C 0.621 2.300 0.498
H 1.040 -0.198 2.671
H 0.033 2.413 -0.410
C -1.163 -0.548 -1.223

Rotational constants (GHz): 1.100, 0.543, 0.424

## CN(CC(N)=O)C(=O)COC(F)(F)F, C6H9F3N2O3

23
C6H9F3N2O3
O 0.174 0.137 1.902
C 1.228 -1.441 -0.030
C -1.186 1.454 0.484
O -2.186 1.129 -0.489
H -0.477 -0.619 -2.224
H 1.185 0.005 -2.174
C -3.204 0.383 -0.030
H 0.907 -1.910 0.897
N 2.975 -0.358 1.236
F -2.790 -0.771 0.500
H 1.160 -2.146 -0.854
N 0.341 -0.319 -0.308
H -0.175 1.069 -1.802
H 2.234 -0.146 1.886
C 2.677 -0.974 0.070
H 3.879 0.066 1.330
C 0.202 0.058 -1.707
H -0.692 2.344 0.100
O 3.466 -1.136 -0.842
F -4.004 0.118 -1.044
H -1.642 1.689 1.442
C -0.165 0.356 0.741
F -3.908 1.010 0.914

Rotational constants (GHz): 1.659, 0.342, 0.317

## CO[C@@H]1CNN(C(=O)NC2CNC2)[C@H]1C(=O)O, C9H16N4O4

33
C9H16N4O4
C -0.242 4.265 1.905
O 2.888 1.215 0.587
C 0.439 -0.771 0.152
H -2.141 -3.624 -0.751
H -0.590 1.134 -2.011
H 2.454 0.363 0.827
H 1.515 -3.114 -1.704
N 0.233 0.499 -0.345
H 0.253 -3.243 0.956
H 0.052 4.995 1.149
H -2.241 1.310 0.391
O -1.110 3.287 1.356
C -0.578 2.650 0.227
N -0.925 0.740 -1.138
O 1.336 -0.959 0.980
O 2.219 3.247 -0.016
H -2.318 2.315 -1.072
H -0.338 -5.138 -2.252
H -0.997 -1.485 -1.059
N -0.355 -1.744 -0.328
C 0.526 1.633 0.549
C 1.954 2.127 0.335
C 0.859 -3.779 -1.145
C -1.655 1.774 -0.403
H -0.792 4.756 2.701
H 1.438 -4.605 -0.723
H 0.663 3.813 2.315
C -0.048 -3.131 -0.079
C -1.150 -4.056 -0.620
N -0.364 -4.205 -1.866
H -0.191 3.387 -0.484
H -1.226 -4.969 -0.025
H 0.430 1.312 1.590

Rotational constants (GHz): 0.976, 0.251, 0.220